# Conformers, calculated (gas phase, atoms numbered as in the SMILES, hydrogens last, ±0.1 kcal/mol)

## C#C/C=C\[C@H](C=O)C(=O)O

| conformer | shape | ΔE (kcal/mol) |
| --- | --- | --- |
| 1 | C3-C4-C5-C6 -68°; C4-C5-C6-O7 -166°; C4-C5-C8-O9 -17°; C5-C8-O10-H16 -12°; hydrogen bond O10-H···O7 1.80 Å | 0.00 |
| 2 | C3-C4-C5-C6 -117°; C4-C5-C6-O7 0°; C4-C5-C8-O9 11°; C5-C8-O10-H16 -178° | 0.25 |
| 3 | C3-C4-C5-C6 -111°; C4-C5-C6-O7 -1°; C4-C5-C8-O9 9°; C5-C8-O10-H16 -178° | 0.25 |
| 4 | C3-C4-C5-C6 -128°; C4-C5-C6-O7 7°; C4-C5-C8-O9 106°; C5-C8-O10-H16 178° | 0.81 |

## COC(=O)c1nnnc(NC=O)c1OC

| conformer | shape | ΔE (kcal/mol) |
| --- | --- | --- |
| 1 | C1-O2-C3-O4 -4°; O2-C3-C5-N6 -53°; N8-C9-N10-C11 0°; C9-N10-C11-O12 180°; C9-C13-O14-C15 161° | 0.00 |
| 2 | C1-O2-C3-O4 -2°; O2-C3-C5-N6 -45°; N8-C9-N10-C11 -3°; C9-N10-C11-O12 178°; C9-C13-O14-C15 -95° | 1.17 |
| 3 | C1-O2-C3-O4 2°; O2-C3-C5-N6 53°; N8-C9-N10-C11 -162°; C9-N10-C11-O12 175°; C9-C13-O14-C15 87° | 3.28 |
| 4 | C1-O2-C3-O4 -1°; O2-C3-C5-N6 -108°; N8-C9-N10-C11 -132°; C9-N10-C11-O12 -6°; C9-C13-O14-C15 -137° | 5.14 |

## CN(C)C(C)(C)CN

| conformer | shape | ΔE (kcal/mol) |
| --- | --- | --- |
| 1 | C1-N2-C4-C5 72°; N2-C4-C7-N8 54°; C4-C7-N8-H23 73° | 0.00 |
| 2 | C1-N2-C4-C5 -48°; N2-C4-C7-N8 175°; C4-C7-N8-H23 158° | 1.94 |
| 3 | C1-N2-C4-C5 -169°; N2-C4-C7-N8 -177°; C4-C7-N8-H23 60° | 2.26 |
| 4 | C1-N2-C4-C5 -157°; N2-C4-C7-N8 -59°; C4-C7-N8-H23 173° | 2.74 |
| 5 | C1-N2-C4-C5 -165°; N2-C4-C7-N8 84°; C4-C7-N8-H23 -171° | 3.57 |